# Conformers, calculated (isolated molecules, atoms numbered as in the SMILES, hydrogens last, ±0.1 kcal/mol)

## C=C[C@@H]1C[C@@](C=O)(C(C)=O)CCCN1C

conformer	shape	energy above the lowest (kcal/mol)
1	C1-C2-C3-C4 -123°; C4-C5-C6-O7 -119°; C4-C5-C8-C9 148°	0.00
2	C1-C2-C3-C4 -123°; C4-C5-C6-O7 134°; C4-C5-C8-C9 152°	2.29
3	C1-C2-C3-C4 -113°; C4-C5-C6-O7 8°; C4-C5-C8-C9 -40°	2.76
4	C1-C2-C3-C4 -108°; C4-C5-C6-O7 -142°; C4-C5-C8-C9 -177°	2.94
5	C1-C2-C3-C4 -104°; C4-C5-C6-O7 -155°; C4-C5-C8-C9 -161°	3.98

## C=C[C@@H]1C[C@](C=O)(C(C)=O)CCCN1C

conformer	shape	energy above the lowest (kcal/mol)
1	C1-C2-C3-C4 -110°; C4-C5-C6-O7 -17°; C4-C5-C8-C9 46°	0.00
2	C1-C2-C3-C4 -114°; C4-C5-C6-O7 136°; C4-C5-C8-C9 -173°	0.77
3	C1-C2-C3-C4 -68°; C4-C5-C6-O7 130°; C4-C5-C8-C9 -147°	1.13
4	C1-C2-C3-C4 -119°; C4-C5-C6-O7 -14°; C4-C5-C8-C9 43°	1.62

## CC(=O)NC1CCN(C(C)C)CC1

conformer	shape	energy above the lowest (kcal/mol)
1	C1-C2-N4-C5 179°; C2-N4-C5-C6 154°; C7-N8-C9-C10 -55°; N4 on C5 equatorial; C9 on N8 equatorial	0.00
2	C1-C2-N4-C5 13°; C2-N4-C5-C6 85°; C7-N8-C9-C10 -55°; N4 on C5 equatorial; C9 on N8 equatorial	2.52
3	C1-C2-N4-C5 12°; C2-N4-C5-C6 86°; C7-N8-C9-C10 161°; N4 on C5 equatorial; C9 on N8 equatorial	2.53
4	C1-C2-N4-C5 -12°; C2-N4-C5-C6 163°; C7-N8-C9-C10 58°; N4 on C5 equatorial; C9 on N8 equatorial	3.91
5	C1-C2-N4-C5 177°; C2-N4-C5-C6 146°; C7-N8-C9-C10 173°	4.19

## OC[C@@H]1CCC=C1c1ccc(Cl)cc1

conformer	shape	energy above the lowest (kcal/mol)
1	H15-O1-C2-C3 56°; O1-C2-C3-C4 55°; C6-C7-C8-C9 157°	0.00
2	H15-O1-C2-C3 63°; O1-C2-C3-C4 61°; C6-C7-C8-C9 143°	0.49
3	H15-O1-C2-C3 179°; O1-C2-C3-C4 -69°; C6-C7-C8-C9 -21°	0.94
4	H15-O1-C2-C3 180°; O1-C2-C3-C4 -63°; C6-C7-C8-C9 142°	1.40
5	H15-O1-C2-C3 174°; O1-C2-C3-C4 61°; C6-C7-C8-C9 -39°	1.79

## C=CC[C@@H]1C(=O)NC(=O)[C@@H]1Cc1ccccc1

conformer	shape	energy above the lowest (kcal/mol)
1	C1-C2-C3-C4 -110°; C2-C3-C4-C5 54°; C8-C10-C11-C12 171°; C10-C11-C12-C13 -60°	0.00
2	C1-C2-C3-C4 127°; C2-C3-C4-C5 53°; C8-C10-C11-C12 178°; C10-C11-C12-C13 142°	0.09
3	C1-C2-C3-C4 -119°; C2-C3-C4-C5 -70°; C8-C10-C11-C12 174°; C10-C11-C12-C13 128°	0.41
4	C1-C2-C3-C4 -127°; C2-C3-C4-C5 -168°; C8-C10-C11-C12 -57°; C10-C11-C12-C13 -113°	0.52

## C=CC[C@@H]1C(=O)NC(=O)[C@H]1Cc1ccccc1

conformer	shape	energy above the lowest (kcal/mol)
1	C1-C2-C3-C4 115°; C2-C3-C4-C5 62°; C8-C10-C11-C12 -176°; C10-C11-C12-C13 73°	0.00
2	C1-C2-C3-C4 114°; C2-C3-C4-C5 60°; C8-C10-C11-C12 68°; C10-C11-C12-C13 98°	0.39
3	C1-C2-C3-C4 111°; C2-C3-C4-C5 -177°; C8-C10-C11-C12 68°; C10-C11-C12-C13 96°	1.07